Conformers of NC(=O)[C@H]1COC[C@@H]1/N=C/c1cc([N+](=O)[O-])nnn1, calculated (gas phase, atoms numbered as in the SMILES, hydrogens last, ±0.1 kcal/mol)

conformer,shape,relative energy (kcal/mol)
1,H20-N1-C2-O3 -3°; N1-C2-C4-C5 -37°; C7-C8-N9-C10 122°; N9-C10-C11-C12 -2°; C12-C13-N14-O15 4°; hydrogen bond N1-H···O6 2.11 Å,0.00
2,H20-N1-C2-O3 -179°; N1-C2-C4-C5 -39°; C7-C8-N9-C10 124°; N9-C10-C11-C12 -3°; C12-C13-N14-O15 -9°; hydrogen bond N1-H···O6 2.12 Å,0.00
3,H20-N1-C2-O3 -2°; N1-C2-C4-C5 97°; C7-C8-N9-C10 131°; N9-C10-C11-C12 -2°; C12-C13-N14-O15 171°,0.75